## Bonds broken and formed, computed (gas phase, 298.15 K, bond dissociation enthalpies in kJ/mol, from a machine-learned potential, ±3 kJ/mol)

Nc1ccc(COC(=O)CCO)cc1 + water, O -> hydroxylamine, NO + O=C(CCO)OCc1ccccc1; broken N-C in Nc1ccc(COC(=O)CCO)cc1 438.2, O-H in water, O 496.4; formed N-O in hydroxylamine, NO 265.9, C-H in O=C(CCO)OCc1ccccc1 472.1; ΔH 934.6 - 738.0 = 196.6 kJ/mol